Calculated enthalpies of isomers (gas phase, 298.15 K):

**C12H18NO2P (±0.03 eV)**

isomer: enthalpy above the lowest of these (eV)
CC(=O)O[C@@H](CP(C)C)c1ccc(N)cc1: 0.000
C[C@@H](Cc1ccncc1)OC(=O)CP(C)C: 0.207
CP(C)CC(=O)C[C@@H](O)c1ccc(N)cc1: 0.385
COc1ccc(CC(=N)OCP(C)C)cc1: 1.342
C=C[C@@H](OC)[P@@](C)N1CCc2occc2C1: 2.542

**C9H12O3 (±0.02 eV)**

OCOCOCc1ccccc1: 0.000
C=CCOCOCc1ccco1: 1.456

**C16H24N2O2S (±0.013 eV)**

O=S(=O)(Nc1cccnc1)C1C[C@@H]2CCCCCC[C@H]2C1: 0.000
O=S(=O)(Nc1cccnc1)[C@@H]1C[C@H]2CCCCCC[C@H]2C1: 0.018
O=S(=O)(Nc1cccnc1)[C@H]1C[C@H]2CCCCCC[C@H]2C1: 0.058

**C13H16N4O3S (±0.04 eV)**

C[C@@H](C(=O)O[C@H](C)N(C)c1ncns1)c1cccnc1O: 0.000
CS[C@@H]1CCO[C@@H](NC(=O)Nc2ncc3cocc3n2)C1: 0.790
N#C[C@@H]1[C@@H](O)[C@H](CCO)CCN1/C=N/c1sncc1C=O: 1.719
COc1nc(OCCO[C@@H]2NCCc3nnccc32)cs1: 3.046

**C9H12O3S (±0.02 eV)**

O=C(O)[C@@H](CCO)Cc1cccs1: 0.000
COC[C@@H](Cc1cccs1)C(=O)O: 0.421
O=C(CCCO)SCc1ccco1: 0.924
CS(=O)(=O)CCOc1ccccc1: 0.931
OCCCOC(=S)Cc1ccco1: 1.502
COCCOC(=S)Cc1ccco1: 2.052

**C5H10O3Si (±0.008 eV)**

O=C(/C=C(\O)CO)C[SiH3]: 0.000
O=C(/C=C(/O)CO)C[SiH3]: 0.287

**C6H12N2O3 (±0.009 eV)**

COCC(=O)O/N=C/N(C)C: 0.000
COCC(=O)O/N=C\N(C)C: 0.137

**C4H10OSSi (±0.007 eV)**

C/C([SiH3])=C/[S@@](C)=O: 0.000
C/C([SiH3])=C\[S@@](C)=O: 0.098